Conformers, calculated (gas phase, atoms numbered as in the SMILES, hydrogens last, from a machine-learned potential, ±0.004 eV)

O=C(c1ccncn1)[C@H]1CCCC[C@H]2CCCC[C@@H]21:

conformer,shape,ΔE (eV)
1,O1-C2-C3-C4 4°; O1-C2-C9-C10 -98°,0.000
2,O1-C2-C3-C4 -5°; O1-C2-C9-C10 -80°,0.059
3,O1-C2-C3-C4 -1°; O1-C2-C9-C10 -92°,0.079
4,O1-C2-C3-C4 2°; O1-C2-C9-C10 -49°,0.090

O=C(c1ccncn1)[C@H]1CCCC[C@@H]2CCCC[C@H]21:

conformer,shape,ΔE (eV)
1,O1-C2-C3-C4 -13°; O1-C2-C9-C10 -18°; C13 on C14 equatorial; C9 on C19 equatorial,0.000
2,O1-C2-C3-C4 -12°; O1-C2-C9-C10 142°; C13 on C14 equatorial; C9 on C19 equatorial,0.147
3,O1-C2-C3-C4 -14°; O1-C2-C9-C10 -50°; C13 on C14 equatorial; C9 on C19 equatorial,0.181

O=C(c1ccncn1)[C@H]1CCCS[C@H](OC(F)(F)F)CC1:

conformer,shape,ΔE (eV)
1,O1-C2-C3-C4 -5°; O1-C2-C9-C10 -28°; S13-C14-O15-C16 101°; C14-O15-C16-F17 65°,0.000
2,O1-C2-C3-C4 -8°; O1-C2-C9-C10 -18°; S13-C14-O15-C16 97°; C14-O15-C16-F17 64°,0.055
3,O1-C2-C3-C4 -9°; O1-C2-C9-C10 -25°; S13-C14-O15-C16 72°; C14-O15-C16-F17 43°,0.072

O=C(c1ccncn1)N(B(O)O)c1ncncn1:

conformer,shape,ΔE (eV)
1,O1-C2-C3-C4 27°; O1-C2-N9-B10 28°; C2-N9-B10-O11 -14°; N9-B10-O11-H22 -5°; N9-B10-O12-H23 -5°; hydrogen bond O11-H···O1 1.87 Å; hydrogen bond O12-H···N14 1.87 Å,0.000
2,O1-C2-C3-C4 -11°; O1-C2-N9-B10 -68°; C2-N9-B10-O11 0°; N9-B10-O11-H22 -179°; N9-B10-O12-H23 4°; hydrogen bond O12-H···N18 1.87 Å,0.076

O=C(c1ccnnc1)[C@H]1CNCC[C@H]2CCCC[C@H]2C1:

conformer,shape,ΔE (eV)
1,O1-C2-C3-C4 -1°; O1-C2-C9-C10 -21°; C13 on C14 axial; C20 on C19 equatorial,0.000
2,O1-C2-C3-C4 -5°; O1-C2-C9-C10 -19°; C13 on C14 axial; C20 on C19 equatorial,0.000
3,O1-C2-C3-C4 -1°; O1-C2-C9-C10 -103°; C13 on C14 axial; C20 on C19 equatorial,0.024
4,O1-C2-C3-C4 -179°; O1-C2-C9-C10 -103°; C13 on C14 axial; C20 on C19 equatorial,0.043
5,O1-C2-C3-C4 -148°; O1-C2-C9-C10 91°; C13 on C14 equatorial; C20 on C19 axial,0.088

O=C(c1ccnnc1)[C@H]1CNCC[C@@H]2CCCC[C@@H]2C1:

conformer,shape,ΔE (eV)
1,O1-C2-C3-C4 -13°; O1-C2-C9-C10 -20°; C13 on C14 axial; C20 on C19 equatorial,0.000
2,O1-C2-C3-C4 167°; O1-C2-C9-C10 -20°; C13 on C14 axial; C20 on C19 equatorial,0.018
3,O1-C2-C3-C4 29°; O1-C2-C9-C10 -126°; C13 on C14 equatorial; C20 on C19 axial,0.064
4,O1-C2-C3-C4 144°; O1-C2-C9-C10 6°; C13 on C14 equatorial; C20 on C19 axial,0.071
5,O1-C2-C3-C4 0°; O1-C2-C9-C10 -98°; C13 on C14 axial; C20 on C19 equatorial,0.105